Computed enthalpies of isomers (isolated molecules, 298.15 K)

C18H20N2O (±0.3 kcal/mol)

isomer,ΔH relative to the lowest isomer listed (kcal/mol)
C#C[C@H]1CCO[C@@H]([C@H](C)c2cc3c[nH]nc3cc2C=C)C1,0.0
C#C[C@H]1CCO[C@@H]([C@@H](C)c2cc3c[nH]nc3cc2C=C)C1,0.2
C#C[C@H]1CCO[C@H]([C@H](C)c2cc3c[nH]nc3cc2C=C)C1,0.2
C#C[C@H]1CCO[C@H]([C@@H](C)c2cc3c[nH]nc3cc2C=C)C1,0.9

C14H14O2S (±0.3 kcal/mol)

isomer,ΔH relative to the lowest isomer listed (kcal/mol)
C(#C[C@H]1CCO[C@H]2OCS[C@@H]21)c1ccccc1,4.7
C(#C[C@H]1CCO[C@@H]2OCS[C@H]21)c1ccccc1,5.1
C(#C[C@H]1CCO[C@@H]2OCS[C@@H]21)c1ccccc1,0.0
C(#C[C@H]1CCO[C@H]2OCS[C@H]21)c1ccccc1,0.2

C9H11N7O2 (±0.8 kcal/mol)

isomer,ΔH relative to the lowest isomer listed (kcal/mol)
CC(C)(CNC(=O)c1nnon1)c1nccnn1,21.9
NCCOC(=O)c1nnnn1/C=C/c1cc[nH]n1,0.0

C12H19N7O (±0.9 kcal/mol)

isomer,ΔH relative to the lowest isomer listed (kcal/mol)
CC(C)NCn1c(NN)ccc1[C@H](O)c1ncncn1,50.0
CN[C@H]1NCC[C@H]2N[C@@H](NC(=O)c3ccncn3)N[C@@H]12,17.1
O=C(Nc1cnn[nH]1)[C@]12CCCN[C@H]1[C@@H]1CNCN[C@@H]12,50.8
CC[C@H](C)c1c[nH]c(NC(=O)Nc2cn[nH]c2CN)n1,0.0

C7H13F3O (±0.5 kcal/mol)

isomer,ΔH relative to the lowest isomer listed (kcal/mol)
COCCCCCC(F)(F)F,13.2
CCC[C@H](O)CCC(F)(F)F,0.0

C7H9NO2 (±0.2 kcal/mol)

isomer,ΔH relative to the lowest isomer listed (kcal/mol)
C=C[C@](O)(C#N)C[C@H]1CO1,0.9
C=C[C@](O)(C#N)C[C@@H]1CO1,0.0